## Computed electron affinities of radicals (isolated molecules, 298.15 K, machine-learned potential, ±0.5 kcal/mol)

radical: anion, electron affinity (kcal/mol)
NC(=O)[C]1CCCC(c2ccccc2)C1: NC(=O)[C-]1CCCC(c2ccccc2)C1, 33.9
CC(C)([CH]C(N)=O)C1CC1: CC(C)([CH-]C(N)=O)C1CC1, 39.3
CN(C)C1=C[N]c2cc(-c3ccccc3)ccc21: CN(C)c1c[n-]c2cc(-c3ccccc3)ccc12, 47.6
[C]#CN1CCOC(C(C)C)C1: [C-]#CN1CCOC(C(C)C)C1, 48.1
CC(C)(CC([NH])=O)C1CC1: CC(C)(CC([NH-])=O)C1CC1, 67.0
[NH]C(=O)C1CCCC(c2ccccc2)C1: [NH-]C(=O)C1CCCC(c2ccccc2)C1, 69.2
CSC1=N[N]N=C1C#N: CSc1n[n-]nc1C#N, 89.9